Heats of reaction, calculated (gas phase, 298.15 K, ±1.8 to 4 kJ/mol)

reaction: heat of reaction (kJ/mol), ΔG (kJ/mol)
O=[N+]([O-])c1cc(Br)ccn1 + O[N+](=O)[O-] (nitric acid) = O=[N+]([O-])c1nccc(Br)c1[N+](=O)[O-] + O (water): -63, -57
O=[N+]([O-])c1cc(Br)ccn1 + 3 [H][H] (hydrogen) = Nc1cc(Br)ccn1 + 2 O (water): -499, -485
O=[N+]([O-])c1cc(Br)ccn1 + ClCl (chlorine) = O=[N+]([O-])c1cc(Br)c(Cl)cn1 + Cl (hydrogen chloride): -109, -106
O=[N+]([O-])c1cc(Br)ccn1 + Cl (hydrogen chloride) = O=[N+]([O-])c1cc(Cl)ccn1 + Br (hydrogen bromide): 4, 4
O=[N+]([O-])c1cc(Br)ccn1 + O[N+](=O)[O-] (nitric acid) = O=[N+]([O-])c1cc(Br)c([N+](=O)[O-])cn1 + O (water): -81, -75
O=[N+]([O-])c1cc(Br)ccn1 + ClCl (chlorine) = O=[N+]([O-])c1cc(Br)cc(Cl)n1 + Cl (hydrogen chloride): -120, -118
C=CCNc1cccc(N(C)C)c1 + O (water) = CN(C)c1cccc(NCCCO)c1: -42, 6
C=CCNc1cccc(N(C)C)c1 + Cl (hydrogen chloride) = CN(C)c1cccc(NCCCCl)c1: -67, -20
C=CCNc1cccc(N(C)C)c1 + ClCl (chlorine) = C=CCNc1cccc(N(C)CCl)c1 + Cl (hydrogen chloride): -140, -137
C=CCNc1cccc(N(C)C)c1 + ClCl (chlorine) = C=CCNc1cccc(N(C)C)c1Cl + Cl (hydrogen chloride): -117, -112
C=CCNc1cccc(N(C)C)c1 + Br (hydrogen bromide) = CN(C)c1cccc(NCCCBr)c1: -71, -25
C=CCNc1cccc(N(C)C)c1 + Br (hydrogen bromide) = CC(Br)CNc1cccc(N(C)C)c1: -85, -39
C=CCNc1cccc(N(C)C)c1 + O[N+](=O)[O-] (nitric acid) = C=CCNc1cccc(N(C)C)c1[N+](=O)[O-] + O (water): -107, -100
C=CCNc1cccc(N(C)C)c1 + O[N+](=O)[O-] (nitric acid) = C=CCNc1ccc([N+](=O)[O-])c(N(C)C)c1 + O (water): -108, -101
C=CC(Br)(C(=O)C=O)C(C)(C)c1nnc(C)[nH]1 + Cl (hydrogen chloride) = C=CC(Cl)(C(=O)C=O)C(C)(C)c1nnc(C)[nH]1 + Br (hydrogen bromide): 10, 9
C=CC(Br)(C(=O)C=O)C(C)(C)c1nnc(C)[nH]1 + O (water) = C=CC(Br)(C(O)(O)C=O)C(C)(C)c1nnc(C)[nH]1: -45, 9
C=CC(Br)(C(=O)C=O)C(C)(C)c1nnc(C)[nH]1 + C#N (hydrogen cyanide) = C=CC(Br)(C(O)(C#N)C=O)C(C)(C)c1nnc(C)[nH]1: -50, 3
C=CC(Br)(C(=O)C=O)C(C)(C)c1nnc(C)[nH]1 + O (water) = C=CC(Br)(C(=O)C(O)O)C(C)(C)c1nnc(C)[nH]1: -46, 4
C=CC(Br)(C(=O)C=O)C(C)(C)c1nnc(C)[nH]1 + C#N (hydrogen cyanide) = C=CC(Br)(C(=O)C(O)C#N)C(C)(C)c1nnc(C)[nH]1: -70, -21
C=CC(Br)(C(=O)C=O)C(C)(C)c1nnc(C)[nH]1 + N (ammonia) = C=CC(N)(C(=O)C=O)C(C)(C)c1nnc(C)[nH]1 + Br (hydrogen bromide): -4, -1
C=CC(Br)(C(=O)C=O)C(C)(C)c1nnc(C)[nH]1 + [H][H] (hydrogen) = C=CC(Br)(C(=O)CO)C(C)(C)c1nnc(C)[nH]1: -110, -72
C=CC(Br)(C(=O)C=O)C(C)(C)c1nnc(C)[nH]1 + NO (hydroxylamine) = C=CC(Br)(C(=O)C=NO)C(C)(C)c1nnc(C)[nH]1 + O (water): -66, -59
CSC(C)CCNC(C)=O + C (methane) = CCCNC(C)=O + CCSC: 24, 10
CSC(C)CCNC(C)=O + OO (hydrogen peroxide) = CC(=O)NCCC(C)S(C)=O + O (water): -227, -217
CSC(C)CCNC(C)=O + O (water) = CC(=O)O (acetic acid) + CSC(C)CCN: 29, 23
CSC(C)CCNC(C)=O + C (methane) = CC (ethane) + CSCCCNC(C)=O: 19, 15
CSC(C)CCNC(C)=O + ClCl (chlorine) = CSC(C)C(Cl)CNC(C)=O + Cl (hydrogen chloride): -128, -123
CSC(C)CCNC(C)=O + ClCl (chlorine) = CSC(C)(Cl)CCNC(C)=O + Cl (hydrogen chloride): -129, -122
O=[N+]([O-])C(CO)CO = O=CC(CO)[N+](=O)[O-] + [H][H] (hydrogen): 98, 58
O=[N+]([O-])C(CO)CO + C (methane) = CCO (ethanol) + O=[N+]([O-])CCO: 24, 11
O=[N+]([O-])C(CO)CO + ClCl (chlorine) = O=[N+]([O-])C(Cl)(CO)CO + Cl (hydrogen chloride): -111, -107
O=[N+]([O-])C(CO)CO + C (methane) = CC(CO)[N+](=O)[O-] + CO (methanol): 23, 11
O=[N+]([O-])C(CO)CO + ClCl (chlorine) = O=[N+]([O-])C(CO)C(O)Cl + Cl (hydrogen chloride): -125, -125
O=[N+]([O-])C(CO)CO = C=C(CO)[N+](=O)[O-] + O (water): 47, -2
O=[N+]([O-])C(CO)CO + 3 [H][H] (hydrogen) = NC(CO)CO + 2 O (water): -436, -425
C=CCC=CCS(C)=O + [H][H] (hydrogen) = CCCC=CCS(C)=O: -126, -91
C=CCC=CCS(C)=O + Br (hydrogen bromide) = C=CCC(Br)CCS(C)=O: -74, -27
C=CCC=CCS(C)=O + BrBr (bromine) = C=CCC(Br)C(Br)CS(C)=O: -120, -69
C=CCC=CCS(C)=O + O (water) = CS(=O)CC=CCCCO: -51, 4
C=CCC=CCS(C)=O + O (water) = C=CCC(O)CCS(C)=O: -48, 4
C=CCC=CCS(C)=O + C=CC=C (1,3-butadiene) = CS(=O)CC=CCC1CC=CCC1: -168, -104
C=CCC=CCS(C)=O + [H][H] (hydrogen) = C=CCCCCS(C)=O: -116, -81
C=CCC=CCS(C)=O + C (methane) = C=CCC=CC + CS(C)=O (dimethyl sulfoxide): 15, 5
NC=CC=C=O + O (water) = NC(O)CC=C=O: -39, 9
NC=CC=C=O + Br (hydrogen bromide) = NCC(Br)C=C=O: -42, 3
NC=CC=C=O + [H][H] (hydrogen) = NCCC=C=O: -89, -52
NC=CC=C=O + C=CC=C (1,3-butadiene) = NC1CC=CCC1C=C=O: -144, -81
NC=CC=C=O + C (methane) = C=CN + CC=C=O: 30, 23
NC=CC=C=O + Cl (hydrogen chloride) = NC(Cl)CC=C=O: -58, -12
NC=CC=C=O + O (water) = NCC(O)C=C=O: -20, 28
NC=CC=C=O + Cl (hydrogen chloride) = NCC(Cl)C=C=O: -34, 12
CC(C)c1cccc(C=CCN(C)C)c1 + ClCl (chlorine) = CC(C)c1cc(Cl)cc(C=CCN(C)C)c1 + Cl (hydrogen chloride): -125, -123
CC(C)c1cccc(C=CCN(C)C)c1 + O (water) = CC(C)c1cccc(CC(O)CN(C)C)c1: -44, 6
CC(C)c1cccc(C=CCN(C)C)c1 + Br (hydrogen bromide) = CC(C)c1cccc(CC(Br)CN(C)C)c1: -65, -15
CC(C)c1cccc(C=CCN(C)C)c1 + O[N+](=O)[O-] (nitric acid) = CC(C)c1cccc(C=CCN(C)C)c1[N+](=O)[O-] + O (water): -109, -101
CC(C)c1cccc(C=CCN(C)C)c1 + Cl (hydrogen chloride) = CC(C)c1cccc(C(Cl)CCN(C)C)c1: -56, -8
CC(C)c1cccc(C=CCN(C)C)c1 + BrBr (bromine) = CC(C)c1cccc(C(Br)C(Br)CN(C)C)c1: -109, -56
CC(C)c1cccc(C=CCN(C)C)c1 + C (methane) = CC=Cc1cccc(C(C)C)c1 + CN(C)C (trimethylamine): 17, 9
CC(C)c1cccc(C=CCN(C)C)c1 + C=CC=C (1,3-butadiene) = CC(C)c1cccc(C2CC=CCC2CN(C)C)c1: -156, -91
C=CC(C)N=O + O (water) = CC(CCO)N=O: -40, 9
C=CC(C)N=O + Br (hydrogen bromide) = CC(CCBr)N=O: -73, -28
C=CC(C)N=O + C (methane) = C=C (ethylene) + CC(C)N=O: 16, 12
C=CC(C)N=O + [H][H] (hydrogen) = CCC(C)N=O: -131, -95
C=CC(C)N=O + Cl (hydrogen chloride) = CC(Cl)C(C)N=O: -71, -25
C=CC(C)N=O + BrBr (bromine) = CC(N=O)C(Br)CBr: -119, -70
C=CC(C)N=O + ClCl (chlorine) = C=CC(CCl)N=O + Cl (hydrogen chloride): -110, -108
C=CC(C)N=O + ClCl (chlorine) = C=CC(C)(Cl)N=O + Cl (hydrogen chloride): -121, -116
O=C(O)c1ccc(C2CC2)cc1C1CC1 + ClCl (chlorine) = O=C(O)c1ccc(C2CC2)cc1C1(Cl)CC1 + Cl (hydrogen chloride): -115, -111
O=C(O)c1ccc(C2CC2)cc1C1CC1 + CN (methylamine) = CNC(=O)c1ccc(C2CC2)cc1C1CC1 + O (water): -26, -25
O=C(O)c1ccc(C2CC2)cc1C1CC1 = c1cc(C2CC2)cc(C2CC2)c1 + O=C=O (carbon dioxide): -26, -70
O=C(O)c1ccc(C2CC2)cc1C1CC1 + ClCl (chlorine) = O=C(O)c1cc(Cl)c(C2CC2)cc1C1CC1 + Cl (hydrogen chloride): -118, -117
O=C(O)c1ccc(C2CC2)cc1C1CC1 + O[N+](=O)[O-] (nitric acid) = O=C(O)c1cc([N+](=O)[O-])c(C2CC2)cc1C1CC1 + O (water): -112, -106
O=C(O)c1ccc(C2CC2)cc1C1CC1 + [H][H] (hydrogen) = CC(C)c1ccc(C(=O)O)c(C2CC2)c1: -152, -119
O=C(O)c1ccc(C2CC2)cc1C1CC1 + CO (methanol) = COC(=O)c1ccc(C2CC2)cc1C1CC1 + O (water): -20, -15
O=C(O)c1ccc(C2CC2)cc1C1CC1 + C (methane) = Cc1ccc(C2CC2)cc1C1CC1 + O=CO (formic acid): 35, 25
CCc1cc(NC(C)=O)oc1C(C)=O + C#N (hydrogen cyanide) = CCc1cc(NC(C)=O)oc1C(C)(O)C#N: -12, 37
CCc1cc(NC(C)=O)oc1C(C)=O + O[N+](=O)[O-] (nitric acid) = CCc1c(C(C)=O)oc(NC(C)=O)c1[N+](=O)[O-] + O (water): -118, -110
CCc1cc(NC(C)=O)oc1C(C)=O + O (water) = CCc1cc(NC(C)=O)oc1C(C)(O)O: 5, 55
CCc1cc(NC(C)=O)oc1C(C)=O + ClCl (chlorine) = CCc1c(C(C)=O)oc(NC(C)=O)c1Cl + Cl (hydrogen chloride): -101, -97
CCc1cc(NC(C)=O)oc1C(C)=O + CO (methanol) = CCc1cc(NC(C)=O)oc1C(C)(O)OC: -9, 48
CCc1cc(NC(C)=O)oc1C(C)=O + ClCl (chlorine) = CCc1cc(NC(C)=O)oc1C(=O)CCl + Cl (hydrogen chloride): -102, -98
CCc1cc(NC(C)=O)oc1C(C)=O + C (methane) = CC (ethane) + CCc1cc(NC(C)=O)oc1C=O: 41, 39
CCc1cc(NC(C)=O)oc1C(C)=O + [H][H] (hydrogen) = CCc1cc(NC(C)=O)oc1C(C)O: -38, -2
NCCN(C=O)CN + C (methane) = CCN(C=O)CN + CN (methylamine): 26, 16
NCCN(C=O)CN + C (methane) = CCN (ethylamine) + CN(C=O)CN: 26, 13
NCCN(C=O)CN + O (water) = NCCNCN + O=CO (formic acid): 42, 35
NCCN(C=O)CN + ClCl (chlorine) = NCC(Cl)N(C=O)CN + Cl (hydrogen chloride): -135, -131
NCCN(C=O)CN + OO (hydrogen peroxide) = NCCN(CN)C(=O)O + O (water): -349, -342
NCCN(C=O)CN + ClCl (chlorine) = NCCN(C=O)C(N)Cl + Cl (hydrogen chloride): -141, -136